# Computed enthalpies of homolysis of CC(=O)OCS (isolated molecules, 298.15 K, ±0.4 kcal/mol)

bond: radicals formed | enthalpy of homolysis (kcal/mol)
C-C: methyl radical, [CH3] + O=[C]OCS | 95.3
C-O: acetyl radical, C[C]=O + [O]CS | 99.4
C-O: CC([O])=O + [CH2]S | 82.8
C-S: [CH2]OC(C)=O + sulfanyl radical, [SH] | 74.6
C-H: [CH2]C(=O)OCS + hydrogen atom, [H] | 98.5
C-H: CC(=O)O[CH]S + hydrogen atom, [H] | 96.9
S-H: CC(=O)OC[S] + hydrogen atom, [H] | 87.9